**Heats of reaction, calculated (isolated molecules, 298.15 K, ±0.5 to 1.2 kcal/mol)**

| reaction | type | heat of reaction (kcal/mol) | Gibbs energy of reaction (kcal/mol) |
| --- | --- | --- | --- |
| Cn1cnnc1CC(c1csc(S(C)(=O)=O)c1)[Si](C)(C)C + methane (C) → CC(c1csc(S(C)(=O)=O)c1)[Si](C)(C)C + Cc1nncn1C | exchange of groups with methane | 5.1 | 0.4 |
| Cn1cnnc1CC(c1csc(S(C)(=O)=O)c1)[Si](C)(C)C + methane (C) → Cc1csc(S(C)(=O)=O)c1 + Cn1cnnc1CC[Si](C)(C)C | exchange of groups with methane | 5.2 | 0.8 |
| Cn1cnnc1CC(c1csc(S(C)(=O)=O)c1)[Si](C)(C)C + chlorine (ClCl) → Cn1cnnc1C(Cl)C(c1csc(S(C)(=O)=O)c1)[Si](C)(C)C + hydrogen chloride (Cl) | chlorination of a saturated carbon | -28.0 | -27.4 |
| Cn1cnnc1CC(c1csc(S(C)(=O)=O)c1)[Si](C)(C)C + nitric acid (O[N+](=O)[O-]) → Cn1cnnc1CC(c1cc(S(C)(=O)=O)sc1[N+](=O)[O-])[Si](C)(C)C + water (O) | nitration of the aromatic ring with nitric acid | -28.0 | -26.8 |
| Cn1cnnc1O + chlorine (ClCl) → Oc1nncn1CCl + hydrogen chloride (Cl) | chlorination of a saturated carbon | -26.5 | -25.6 |
| Cn1cnnc1O + chlorine (ClCl) → Cn1c(O)nnc1Cl + hydrogen chloride (Cl) | chlorination of the aromatic ring | -27.1 | -26.6 |
| Cn1cnnc1O + nitric acid (O[N+](=O)[O-]) → Cn1c(O)nnc1[N+](=O)[O-] + water (O) | nitration of the aromatic ring with nitric acid | -22.7 | -20.7 |
| Cn1cnnn1 + nitric acid (O[N+](=O)[O-]) → Cn1nnnc1[N+](=O)[O-] + water (O) | nitration of the aromatic ring with nitric acid | -17.9 | -16.0 |
| Cn1cnnn1 + chlorine (ClCl) → ClCn1cnnn1 + hydrogen chloride (Cl) | chlorination of a saturated carbon | -24.9 | -24.1 |
| Cn1cnnn1 + chlorine (ClCl) → Cn1nnnc1Cl + hydrogen chloride (Cl) | chlorination of the aromatic ring | -25.2 | -24.7 |
| Cn1nc(C(=O)O)c(N)c1C(=O)O → Cn1ncc(N)c1C(=O)O + carbon dioxide (O=C=O) | loss of carbon dioxide | -0.4 | -11.3 |
| Cn1nc(C(=O)O)c(N)c1C(=O)O + methanol (CO) → COC(=O)c1nn(C)c(C(=O)O)c1N + water (O) | esterification with methanol | -4.4 | -3.3 |
| Cn1nc(C(=O)O)c(N)c1C(=O)O + methane (C) → Cc1nn(C)c(C(=O)O)c1N + formic acid (O=CO) | exchange of groups with methane | 11.5 | 8.7 |
| Cn1nc(CN)c(S)c1C(C)(C)C + methane (C) → ethane (CC) + CC(C)c1c(S)c(CN)nn1C | exchange of groups with methane | 0.0 | -2.2 |
| Cn1nc(CN)c(S)c1C(C)(C)C + methane (C) → methylamine (CN) + Cc1nn(C)c(C(C)(C)C)c1S | exchange of groups with methane | 5.8 | 2.8 |
| Cn1nc(CN)c(S)c1C(C)(C)C + chlorine (ClCl) → CC(C)(C)c1c(S)c(CN)nn1CCl + hydrogen chloride (Cl) | chlorination of a saturated carbon | -28.4 | -27.5 |
| Cn1nc(CN)c(S)c1C(C)(C)C + chlorine (ClCl) → Cn1nc(C(N)Cl)c(S)c1C(C)(C)C + hydrogen chloride (Cl) | chlorination of a saturated carbon | -33.2 | -32.5 |
| Cn1nc(O)c2c1C(S(C)(=O)=O)CC(C=NO)C2 + chlorine (ClCl) → CS(=O)(=O)C1CC(C=NO)Cc2c(O)nn(CCl)c21 + hydrogen chloride (Cl) | chlorination of a saturated carbon | -29.6 | -28.8 |
| Cn1nc(O)c2c1C(S(C)(=O)=O)CC(C=NO)C2 + methane (C) → C=NO + CC1Cc2c(O)nn(C)c2C(S(C)(=O)=O)C1 | exchange of groups with methane | 5.5 | 2.8 |
| Cn1nc(O)c2c1C(S(C)(=O)=O)CC(C=NO)C2 + chlorine (ClCl) → Cn1nc(O)c2c1C(S(=O)(=O)CCl)CC(C=NO)C2 + hydrogen chloride (Cl) | chlorination of a saturated carbon | -22.9 | -22.5 |
| Cn1nc(O)c2c1C(S(C)(=O)=O)CC(C=NO)C2 + hydrogen ([H][H]) → Cn1nc(O)c2c1C(S(C)(=O)=O)CC(CNO)C2 | hydrogenation of the C=N bond | -13.6 | -5.7 |